Tautomers, calculated (isolated molecules, 298.15 K, from a machine-learned potential, ±1 kcal/mol):

tautomer A	tautomer B	ΔH (A to B) (kcal/mol)	ΔG (A to B) (kcal/mol)
CNc1cnc2c(c1)SC(=[N+]([O-])O)CC2(C)C(=O)Nc1nccs1	CNc1cnc2c(c1)SC([N+](=O)[O-])CC2(C)C(=O)Nc1nccs1	-9.5	-8.6
CNc1cnc2c(c1)SC([N+](=O)[O-])CC2(C)C(=O)N=c1[nH]ccs1	CNc1cnc2c(c1)SC([N+](=O)[O-])CC2(C)C(=O)Nc1nccs1	-11.5	-11.0
CNc1cnc2c(c1)SC([N+](=O)[O-])CC2(C)C(O)=Nc1nccs1	CNc1cnc2c(c1)SC([N+](=O)[O-])CC2(C)C(=O)Nc1nccs1	-7.8	-7.7
CNc1cnc2c(c1)SC(=[N+]([O-])O)CC2(C)C(O)=Nc1nccs1	CNc1cnc2c(c1)SC([N+](=O)[O-])CC2(C)C(=O)Nc1nccs1	-16.4	-16.1
FC1=COC(=Cc2ccccc2)N1	Fc1coc(Cc2ccccc2)n1	-23.5	-23.7